# Molecules in contact, calculated (gas phase, best geometry found, against the relaxed molecules far apart, from a machine-learned potential, ±0.004 eV)

| pair | interaction energy (eV) |
| --- | --- |
| chloroform, ClC(Cl)Cl with fluoroform, FC(F)F | -0.089 |
| O/C=C/B(O)O with ethylene, C=C | -0.096 |
| CC(C)N1CC1 with acetaldehyde, CC=O | -0.204 |
| acetone, CC(C)=O with toluene, Cc1ccccc1 | -0.234 |
| C/C(O)=C/O with formaldehyde, C=O | -0.266 |
| OCCCP with trimethylamine, CN(C)C | -0.354 |